A distorted molecule, computed positions (Å), displacements from the relaxed shape (Å), forces (eV/Å, ±0.009) and work on the way back, half of force times distance (eV). Atoms in the order of the SMILES, hydrogens last

C=CC/C=C\C=C/C(F)F:

{"atoms": ["C", "C", "C", "C", "C", "C", "C", "C", "F", "F", "H", "H", "H", "H", "H", "H", "H", "H", "H", "H"],
 "positions": [[2.684, -1.398, 0.512], [1.678, -2.195, 0.799], [0.265, -1.769, 1.145], [0.145, -0.303, 1.372], [-0.418, 0.587, 0.507], [-0.911, 0.257, -0.778], [-1.513, 1.162, -1.657], [-1.728, 2.568, -1.361], [-1.143, 3.322, -2.282], [-3.077, 2.872, -1.453], [3.684, -1.847, 0.3], [2.567, -0.349, 0.443], [1.882, -3.283, 0.836], [-0.042, -2.347, 2.051], [-0.381, -2.093, 0.368], [0.519, 0.045, 2.352], [-0.443, 1.613, 0.904], [-0.783, -0.736, -1.107], [-1.798, 0.808, -2.597], [-1.347, 2.939, -0.371]],
 "displacements": [[-0.014, 0.0, 0.001], [-0.017, 0.02, -0.03], [-0.022, 0.014, -0.002], [0.003, 0.011, -0.013], [-0.033, -0.004, -0.039], [-0.015, -0.034, 0.004], [-0.037, 0.007, -0.028], [-0.007, -0.025, -0.005], [-0.037, -0.033, 0.022], [-0.023, 0.012, 0.006], [0.005, -0.058, 0.013], [0.006, -0.023, -0.018], [0.008, 0.0, -0.025], [-0.004, -0.032, 0.006], [-0.005, 0.032, 0.017], [-0.003, 0.0, 0.018], [-0.022, -0.006, 0.022], [0.003, -0.006, 0.018], [0.014, -0.015, 0.005], [0.042, -0.005, 0.012]],
 "forces": [[1.697, -0.755, -0.481], [-0.62, -1.428, 0.508], [0.858, -0.429, 0.849], [-0.418, 0.43, 0.237], [0.988, 0.175, 2.31], [-1.457, 2.715, -1.934], [1.672, -2.42, 2.795], [-0.669, 0.978, 1.547], [0.731, 0.84, -1.152], [0.408, -0.215, 0.277], [-0.964, 0.607, 0.168], [0.021, 0.887, -0.006], [-0.292, 0.687, -0.022], [0.166, 0.551, -0.514], [-0.665, -0.334, -0.708], [-0.223, -0.012, -0.718], [-0.138, -0.441, -0.57], [0.056, -0.96, -0.425], [-0.525, -0.272, -1.337], [-0.628, -0.608, -0.823]],
 "work": [[0.012], [0.017], [0.013], [0.0], [0.062], [0.039], [0.079], [0.014], [0.04], [0.005], [0.019], [0.01], [0.001], [0.011], [0.01], [0.006], [0.003], [0.001], [0.005], [0.017]]}

Sum of the work: 0.362 eV. Energy above the relaxed shape: 0.368 eV